# Heart of single atoms of C, C20, computed

Start (Å):
C 0.02 1.58 -0.02
C 0.64 2.74 0.02
C 1.96 3.38 -0.04
C 3.30 3.34 -0.02
C 4.36 2.50 0.02
C 4.75 1.03 -0.02
C 4.24 -0.18 0.01
C 3.50 -1.41 0.02
C 2.37 -2.46 0.07
C 1.30 -3.34 -0.01
C 0.41 -4.37 0.06
C -1.29 -3.34 0.01
C -2.18 -2.31 -0.10
C -3.49 -1.44 -0.06
C -4.35 -0.22 0.02
C -4.86 1.21 -0.09
C -4.47 2.48 -0.05
C -3.25 3.36 -0.08
C -1.87 3.39 0.05
C -0.59 2.70 0.01

Relaxed: C20
Energy released: 19.5 eV, ±2%

Relaxed positions (Å):
C (-0.05, 3.90, 2.23); C (1.17, 3.75, 2.15); C (2.39, 3.25, 1.84); C (3.27, 2.54, 1.39); C (3.92, 1.54, 0.75); C (4.14, 0.53, 0.09); C (3.96, -0.60, -0.64); C (3.44, -1.53, -1.24); C (2.51, -2.35, -1.78); C (1.43, -2.83, -2.10); C (0.10, -3.03, -2.25); C (-1.12, -2.89, -2.17); C (-2.34, -2.40, -1.86); C (-3.23, -1.68, -1.41); C (-3.87, -0.68, -0.77); C (-4.09, 0.34, -0.12); C (-3.91, 1.46, 0.61); C (-3.38, 2.39, 1.22); C (-2.46, 3.21, 1.76); C (-1.38, 3.70, 2.09)

* * *

# Snake of single atoms of Li, Li12

Start (Å):
Li 0.06 0.06 0.06
Li 0.92 1.49 0.03
Li 2.16 2.30 0.00
Li 3.52 1.17 0.07
Li 4.33 -0.24 0.12
Li 5.23 -1.49 0.01
Li 6.76 -2.28 -0.05
Li 7.76 -1.02 0.04
Li 8.68 0.39 0.01
Li 9.62 1.80 0.10
Li 11.24 2.04 -0.02
Li 12.23 0.79 0.09

Relaxed: Li12
Energy released: 23.0 eV, ±2%

Heated to 2200 K, 1.5 ps at each temperature: Li5, Li3, Li2 and 2 Li

* * *

# Spiral of single atoms of C and N, C14N14

Start (Å):
C -1.29 -0.09 0.04
N -1.11 -1.30 -0.01
C 0.19 -1.97 0.02
N 1.35 -1.70 0.00
C 2.32 -0.75 -0.10
N 2.56 0.47 -0.05
C 2.22 1.76 -0.02
N 1.32 2.77 -0.05
C 0.06 3.22 0.12
N -1.35 3.06 -0.02
C -2.41 2.55 0.05
N -3.41 1.56 0.08
C -3.79 0.26 0.05
N -3.79 -1.07 -0.05
C -3.34 -2.42 -0.03
N -2.66 -3.42 -0.05
C -1.53 -4.11 0.16
N -0.24 -4.31 0.09
C 1.15 -4.47 -0.09
N 2.44 -4.12 -0.03
C 3.48 -3.34 -0.03
N 4.30 -2.38 0.02
C 4.99 -1.11 -0.04
N 5.10 0.30 -0.01
C 4.94 1.57 -0.01
N 4.60 2.76 -0.07
C 3.79 3.92 -0.00
N 2.94 4.90 0.08

Relaxed: C14N14
Energy released: 552 kcal/mol, ±2%

Relaxed positions (Å):
C -1.80 -0.12 0.79
N -0.78 -0.65 0.59
C 0.51 -1.10 0.37
N 1.51 -0.16 0.23
C 1.16 1.05 0.29
N 0.82 2.18 0.39
C 0.17 3.15 -0.43
N -1.05 3.24 -0.16
C -2.26 3.51 0.12
N -3.11 2.52 -0.47
C -3.84 1.62 -0.50
N -4.74 0.68 -0.58
C -4.39 -0.53 -0.49
N -4.17 -1.68 -0.44
C -3.97 -3.02 -0.22
N -2.70 -3.24 0.00
C -1.50 -3.20 0.14
N -0.30 -3.38 0.28
C 0.72 -2.44 0.26
N 1.98 -3.00 0.10
C 3.08 -2.47 0.04
N 4.20 -2.04 -0.03
C 5.51 -2.19 -0.17
N 6.16 -1.01 -0.13
C 7.09 -0.27 -0.11
N 8.11 0.43 -0.11
C 8.15 1.75 0.07
N 8.28 2.90 0.21

Heated to 2200 K, 1.5 ps at each temperature: C12N12 and C2N2

* * *

# Spring of single atoms of H, O and Si, Si9H8O8

Start (Å):
Si 2.33 0.03 0.10
O 1.80 1.22 0.24
H 0.67 2.05 0.55
Si -0.78 2.07 0.91
O -1.86 1.02 1.19
H -2.08 -0.20 1.52
Si -1.66 -1.45 1.83
O -0.37 -2.09 2.09
H 0.95 -1.97 2.38
Si 1.95 -1.02 2.63
O 2.18 0.31 2.97
H 1.64 1.70 3.29
Si 0.24 2.23 3.52
O -1.07 1.96 3.91
H -2.10 0.83 4.15
Si -2.09 -0.50 4.52
O -1.21 -1.78 4.73
H -0.04 -2.16 5.02
Si 1.40 -1.74 5.41
O 2.12 -0.64 5.65
H 2.16 0.77 5.93
Si 1.17 1.90 6.36
O -0.20 2.16 6.53
H -1.60 1.63 6.89
Si -2.26 0.40 7.32

Relaxed: Si9H8O8
Energy released: 3120 kJ/mol, ±2%

Relaxed positions (Å):
Si 0.75 -0.54 0.95
O 0.53 1.27 0.85
H 1.11 1.60 0.15
Si -0.77 2.72 1.13
O -2.08 1.75 1.39
H -2.28 1.35 2.24
Si -1.08 -1.20 2.27
O -0.42 -2.72 2.50
H -0.91 -3.32 3.07
Si 1.29 -0.55 3.34
O 1.63 1.25 3.64
H 1.01 1.83 3.10
Si -0.26 3.92 4.04
O -0.18 2.85 2.80
H -0.46 0.75 5.50
Si -0.65 -0.57 4.79
O 0.12 -1.73 5.81
H -0.38 -2.27 6.42
Si 2.02 -2.26 5.08
O 2.88 -1.36 6.17
H 2.75 -0.41 6.28
Si 1.60 1.78 5.31
O 0.81 3.18 5.11
H -2.95 0.45 3.78
Si -2.76 -1.04 3.93

Heated to 2200 K, 1.5 ps at each temperature: Si8H6O6 and SiH2O2

* * *

# Stick-man of single atoms of N, N18

Start (Å):
N (0.73, 1.23, -0.00); N (-0.76, 1.17, -0.10); N (-1.45, 0.08, -0.06); N (-0.72, -1.22, 0.09); N (0.74, -1.34, 0.04); N (0.03, -2.90, -0.06); N (-0.01, -4.30, 0.03); N (0.05, -5.81, -0.05); N (-3.30, -1.77, 0.03); N (-2.06, -2.31, 0.02); N (2.34, -0.89, -0.02); N (3.43, -0.12, 0.07); N (-2.39, -9.62, 0.05); N (-1.65, -8.58, 0.01); N (-0.97, -7.37, 0.01); N (1.01, -7.59, 0.14); N (1.72, -8.43, -0.09); N (2.44, -9.54, -0.04)

Relaxed: N6, 2 N3 and 3 N2
Energy released: 2727 kJ/mol, ±2%

Heated to 2200 K, 1.5 ps at each temperature: 9 N2 (nitrogen)

* * *

# Wheel of single atoms of C, H and S, C10H6S10

Start (Å):
C 4.39 0.06 0.01
S 3.97 1.43 0.05
C 3.35 2.64 0.09
S 2.14 3.79 -0.01
S 0.65 4.24 0.08
C -0.81 4.15 -0.02
S -2.16 3.80 0.02
C -3.32 2.68 -0.06
C -4.02 1.51 0.02
S -4.36 -0.01 0.05
S -4.04 -1.38 -0.01
C -3.28 -2.79 0.05
S -2.14 -3.72 -0.07
S 0.69 -4.24 -0.02
S 2.17 -3.72 -0.05
H 3.27 -2.73 -0.09
C 3.98 -1.45 -0.03
H -2.87 0.18 0.10
H -1.45 0.06 0.09
C -0.02 -0.03 -0.11
C 1.50 -0.05 0.01
H 2.98 -0.03 0.07
S 0.01 -2.87 -0.02
H -0.09 -1.49 -0.07
H 0.06 1.57 0.16
C 0.08 2.98 -0.02

Relaxed: C4H2S3, C3HS2, HS3, C2H2 and CS2 (carbon disulfide)
Energy released: 1587 kcal/mol, ±2%

Relaxed positions (Å):
C (3.93, 0.16, 0.74); S (4.17, 1.77, 1.19); C (3.10, 2.58, 0.16); S (2.65, 4.07, -0.03); S (-0.49, 5.69, 0.29); C (-1.18, 4.04, 0.61); S (-1.92, 3.27, 1.95); C (-2.39, 1.82, 1.25); C (-2.75, 0.75, 0.81); S (-3.36, -0.67, 0.14); S (-3.13, -4.16, -0.98); C (-2.94, -4.22, 0.56); S (-2.73, -4.27, 2.10); S (0.54, -4.15, 0.01); S (2.43, -4.58, -0.08); H (3.68, -2.06, 0.29); C (3.81, -1.02, 0.50); H (-2.26, -1.42, 0.33); H (-1.54, 0.35, -2.24); C (-0.55, 0.62, -1.96); C (0.57, 0.92, -1.63); H (1.55, 1.20, -1.31); S (0.29, -2.13, 0.45); H (0.46, -1.68, -0.80); H (-0.56, 3.64, -1.55); C (-0.74, 4.08, -0.59)